# Computed conformers (gas phase, atoms numbered as in the SMILES, hydrogens last, ±0.1 kcal/mol)

## CCCN(C)/C=C\c1ccc(N)cc1

| conformer | shape | ΔE (kcal/mol) |
| --- | --- | --- |
| 1 | C1-C2-C3-N4 -173°; C2-C3-N4-C5 -74°; C3-N4-C6-C7 -54°; C6-C7-C8-C9 -26°; C10-C11-N12-H29 -27° | 0.00 |
| 2 | C1-C2-C3-N4 -178°; C2-C3-N4-C5 -76°; C3-N4-C6-C7 -150°; C6-C7-C8-C9 -134°; C10-C11-N12-H29 28° | 0.87 |
| 3 | C1-C2-C3-N4 62°; C2-C3-N4-C5 -104°; C3-N4-C6-C7 -164°; C6-C7-C8-C9 -143°; C10-C11-N12-H29 -155° | 0.95 |
| 4 | C1-C2-C3-N4 61°; C2-C3-N4-C5 54°; C3-N4-C6-C7 -50°; C6-C7-C8-C9 157°; C10-C11-N12-H29 -156° | 1.06 |

## CCN(C)/C=C/C(C)=O

| conformer | shape | ΔE (kcal/mol) |
| --- | --- | --- |
| 1 | C1-C2-N3-C4 -69°; C2-N3-C5-C6 -163°; C5-C6-C7-C8 -178° | 0.00 |
| 2 | C1-C2-N3-C4 -86°; C2-N3-C5-C6 5°; C5-C6-C7-C8 180° | 0.51 |
| 3 | C1-C2-N3-C4 -69°; C2-N3-C5-C6 -160°; C5-C6-C7-C8 0° | 0.85 |

## CCN(C)/C=C/C(N)=O

| conformer | shape | ΔE (kcal/mol) |
| --- | --- | --- |
| 1 | C1-C2-N3-C4 -70°; C2-N3-C5-C6 -161°; C5-C6-C7-N8 -179°; C6-C7-N8-H20 -18° | 0.00 |
| 2 | C1-C2-N3-C4 83°; C2-N3-C5-C6 -6°; C5-C6-C7-N8 -180°; C6-C7-N8-H20 -20° | 0.61 |
| 3 | C1-C2-N3-C4 -69°; C2-N3-C5-C6 -155°; C5-C6-C7-N8 17°; C6-C7-N8-H20 34° | 2.32 |
| 4 | C1-C2-N3-C4 69°; C2-N3-C5-C6 159°; C5-C6-C7-N8 16°; C6-C7-N8-H20 33° | 2.81 |
| 5 | C1-C2-N3-C4 -107°; C2-N3-C5-C6 -3°; C5-C6-C7-N8 17°; C6-C7-N8-H20 171° | 3.77 |

## CCN(C)/C=C\C(N)=O

| conformer | shape | ΔE (kcal/mol) |
| --- | --- | --- |
| 1 | C1-C2-N3-C4 76°; C2-N3-C5-C6 161°; C5-C6-C7-N8 166°; C6-C7-N8-H20 -24° | 0.00 |
| 2 | C1-C2-N3-C4 90°; C2-N3-C5-C6 -14°; C5-C6-C7-N8 165°; C6-C7-N8-H20 -172° | 0.51 |
| 3 | C1-C2-N3-C4 74°; C2-N3-C5-C6 179°; C5-C6-C7-N8 -165°; C6-C7-N8-H20 24° | 0.66 |
| 4 | C1-C2-N3-C4 -170°; C2-N3-C5-C6 -154°; C5-C6-C7-N8 5°; C6-C7-N8-H20 170° | 1.94 |
| 5 | C1-C2-N3-C4 -44°; C2-N3-C5-C6 12°; C5-C6-C7-N8 -167°; C6-C7-N8-H20 24° | 2.08 |

## CCN(C)/C=C/CN

| conformer | shape | ΔE (kcal/mol) |
| --- | --- | --- |
| 1 | C1-C2-N3-C4 -67°; C2-N3-C5-C6 -149°; C5-C6-C7-N8 -123°; C6-C7-N8-H21 63° | 0.00 |
| 2 | C1-C2-N3-C4 67°; C2-N3-C5-C6 150°; C5-C6-C7-N8 -115°; C6-C7-N8-H21 62° | 0.07 |
| 3 | C1-C2-N3-C4 -67°; C2-N3-C5-C6 -150°; C5-C6-C7-N8 -119°; C6-C7-N8-H21 -65° | 0.10 |
| 4 | C1-C2-N3-C4 -68°; C2-N3-C5-C6 -149°; C5-C6-C7-N8 7°; C6-C7-N8-H21 68° | 1.01 |
| 5 | C1-C2-N3-C4 -71°; C2-N3-C5-C6 10°; C5-C6-C7-N8 -110°; C6-C7-N8-H21 -64° | 1.08 |

## CCN(C)/C=C\NC(C)=O

| conformer | shape | ΔE (kcal/mol) |
| --- | --- | --- |
| 1 | C1-C2-N3-C4 -171°; C2-N3-C5-C6 -116°; C5-C6-N7-C8 180°; C6-N7-C8-C9 178° | 0.00 |
| 2 | C1-C2-N3-C4 -67°; C2-N3-C5-C6 -109°; C5-C6-N7-C8 -179°; C6-N7-C8-C9 177° | 0.97 |
| 3 | C1-C2-N3-C4 -67°; C2-N3-C5-C6 -95°; C5-C6-N7-C8 179°; C6-N7-C8-C9 178° | 1.01 |
| 4 | C1-C2-N3-C4 170°; C2-N3-C5-C6 112°; C5-C6-N7-C8 -177°; C6-N7-C8-C9 0° | 1.93 |
| 5 | C1-C2-N3-C4 -64°; C2-N3-C5-C6 79°; C5-C6-N7-C8 -175°; C6-N7-C8-C9 4° | 3.26 |